# Computed conformers (isolated molecules, atoms numbered as in the SMILES, hydrogens last, ±0.004 eV)

## c1onc2cc3c(cc12)CCCCC3

conformer: shape, energy above the lowest (eV)
1: differs in other angles, 0.000
2: differs in other angles, 0.102
3: differs in other angles, 0.198

## c1onnc1C[C@@H]1CCC[C@@H]2CC[C@@H]2NC1

1: N4-C5-C6-C7 65°; C5-C6-C7-C8 -167°, 0.000
2: N4-C5-C6-C7 -58°; C5-C6-C7-C8 -62°, 0.018
3: N4-C5-C6-C7 -85°; C5-C6-C7-C8 -177°, 0.030
4: N4-C5-C6-C7 84°; C5-C6-C7-C8 70°, 0.034
5: N4-C5-C6-C7 57°; C5-C6-C7-C8 -173°, 0.048